## Bond dissociation enthalpy by substituent (computed, isolated molecules, 298.15 K, ±0.6 kcal/mol)

substituent,molecule,product,bond dissociation enthalpy (kcal/mol)
phenyl,CC(=O)CC(O)Cc1ccccc1,CC(=O)C[CH]O + [CH2]c1ccccc1,75.2
ethynyl,C#CCC(O)CC(C)=O,C#C[CH2] + CC(=O)C[CH]O,76.3
dimethylamino,CC(=O)CC(O)CN(C)C,CC(=O)C[CH]O + [CH2]N(C)C,78.2
amino,CC(=O)CC(O)CN,CC(=O)C[CH]O + [CH2]N,80.1
cyano,CC(=O)CC(O)CC#N,CC(=O)C[CH]O + [CH2]C#N,80.7
mercapto,CC(=O)CC(O)CS,CC(=O)C[CH]O + [CH2]S,81.2
carboxy,CC(=O)CC(O)CC(=O)O,CC(=O)C[CH]O + [CH2]C(=O)O,83.4
methoxycarbonyl,COC(=O)CC(O)CC(C)=O,[CH2]C(=O)OC + CC(=O)C[CH]O,83.4
methoxy,COCC(O)CC(C)=O,[CH2]OC + CC(=O)C[CH]O,83.6
chloro,CC(=O)CC(O)CCl,CC(=O)C[CH]O + [CH2]Cl,85.5
carbamoyl,CC(=O)CC(O)CC(N)=O,CC(=O)C[CH]O + [CH2]C(N)=O,85.6
methyl,CCC(O)CC(C)=O,[CH2]C + CC(=O)C[CH]O,86.0
isopropyl,CC(=O)CC(O)CC(C)C,CC(=O)C[CH]O + [CH2]C(C)C,86.4
bromo,CC(=O)CC(O)CBr,CC(=O)C[CH]O + [CH2]Br,86.5
acetoxy,CC(=O)CC(O)COC(C)=O,CC(=O)C[CH]O + [CH2]OC(C)=O,86.5
H,CC(=O)CC(C)O,CC(=O)C[CH]O + [CH3],86.9
fluoro,CC(=O)CC(O)CF,CC(=O)C[CH]O + [CH2]F,87.6
benzyl,CC(=O)CC(O)CCc1ccccc1,CC(=O)C[CH]O + [CH2]Cc1ccccc1,87.8
methylsulfonyloxy,CC(=O)CC(O)COS(C)(=O)=O,CC(=O)C[CH]O + [CH2]OS(C)(=O)=O,88.1
hydroxymethyl,CC(=O)CC(O)CCO,CC(=O)C[CH]O + [CH2]CO,88.8

substituent,molecule,product,bond dissociation enthalpy (kcal/mol)
bromo,NC(=O)CNC(=O)c1cccc(Br)c1,NC(=O)CN[C]=O + Brc1c[c]ccc1,101.9
chloro,NC(=O)CNC(=O)c1cccc(Cl)c1,NC(=O)CN[C]=O + Clc1c[c]ccc1,101.9
cyano,N#Cc1cccc(C(=O)NCC(N)=O)c1,N#Cc1c[c]ccc1 + NC(=O)CN[C]=O,102.2
methylsulfonyl,CS(=O)(=O)c1cccc(C(=O)NCC(N)=O)c1,CS(=O)(=O)c1c[c]ccc1 + NC(=O)CN[C]=O,102.3
mercapto,NC(=O)CNC(=O)c1cccc(S)c1,NC(=O)CN[C]=O + Sc1c[c]ccc1,102.3
vinyl,C=Cc1cccc(C(=O)NCC(N)=O)c1,C=Cc1c[c]ccc1 + NC(=O)CN[C]=O,102.4
hydroxymethyl,NC(=O)CNC(=O)c1cccc(CO)c1,NC(=O)CN[C]=O + OCc1c[c]ccc1,102.5
methyl,Cc1cccc(C(=O)NCC(N)=O)c1,Cc1c[c]ccc1 + NC(=O)CN[C]=O,102.6
acetyl,CC(=O)c1cccc(C(=O)NCC(N)=O)c1,CC(=O)c1c[c]ccc1 + NC(=O)CN[C]=O,102.6
ethyl,CCc1cccc(C(=O)NCC(N)=O)c1,CCc1c[c]ccc1 + NC(=O)CN[C]=O,102.7
methylthio,CSc1cccc(C(=O)NCC(N)=O)c1,CSc1c[c]ccc1 + NC(=O)CN[C]=O,102.7
carbamoyl,NC(=O)CNC(=O)c1cccc(C(N)=O)c1,NC(=O)CN[C]=O + NC(=O)c1c[c]ccc1,102.7
methoxycarbonyl,COC(=O)c1cccc(C(=O)NCC(N)=O)c1,COC(=O)c1c[c]ccc1 + NC(=O)CN[C]=O,102.8
hydroxy,NC(=O)CNC(=O)c1cccc(O)c1,NC(=O)CN[C]=O + Oc1c[c]ccc1,102.9
cyclopropyl,NC(=O)CNC(=O)c1cccc(C2CC2)c1,NC(=O)CN[C]=O + [c]1cccc(C2CC2)c1,102.9
methoxy,COc1cccc(C(=O)NCC(N)=O)c1,COc1c[c]ccc1 + NC(=O)CN[C]=O,102.9
acetoxy,CC(=O)Oc1cccc(C(=O)NCC(N)=O)c1,CC(=O)Oc1c[c]ccc1 + NC(=O)CN[C]=O,102.9
amino,NC(=O)CNC(=O)c1cccc(N)c1,NC(=O)CN[C]=O + Nc1c[c]ccc1,103.0
aminomethyl,NCc1cccc(C(=O)NCC(N)=O)c1,NCc1c[c]ccc1 + NC(=O)CN[C]=O,103.2
dimethylamino,CN(C)c1cccc(C(=O)NCC(N)=O)c1,CN(C)c1c[c]ccc1 + NC(=O)CN[C]=O,103.2

substituent,molecule,product,bond dissociation enthalpy (kcal/mol)
amino,[N-]=[N+]=NC(=O)CC(=O)OCN,[CH2]C(=O)N=[N+]=[N-] + NCO[C]=O,85.8
H,COC(=O)CC(=O)N=[N+]=[N-],CO[C]=O + [CH2]C(=O)N=[N+]=[N-],86.0
trifluoromethyl,[N-]=[N+]=NC(=O)CC(=O)OCC(F)(F)F,[CH2]C(=O)N=[N+]=[N-] + O=[C]OCC(F)(F)F,87.2
acetyl,CC(=O)COC(=O)CC(=O)N=[N+]=[N-],CC(=O)CO[C]=O + [CH2]C(=O)N=[N+]=[N-],87.6
carboxy,[N-]=[N+]=NC(=O)CC(=O)OCC(=O)O,[CH2]C(=O)N=[N+]=[N-] + O=[C]OCC(=O)O,87.7
formyl,[N-]=[N+]=NC(=O)CC(=O)OCC=O,[CH2]C(=O)N=[N+]=[N-] + O=[C]OCC=O,87.7
benzyl,[N-]=[N+]=NC(=O)CC(=O)OCCc1ccccc1,[CH2]C(=O)N=[N+]=[N-] + O=[C]OCCc1ccccc1,87.8